Calculated forces (±0.009 eV/Å), one bond to hydrogen stretched or pressed. Atoms in the order of the SMILES, hydrogens last

molecule           bond    relaxed length (Å)  length (Å)  force on H, away from its neighbour (eV/Å)  energy above the relaxed shape (eV)
C#CCc1cc(N)n[nH]1  N7–H14  1.01                1.31        -5.50                                       1.14